Bond lengths and angles (calculated, isolated molecules, atoms numbered as in the SMILES, hydrogens last)

**C[S@@](=O)C/C(O)=C/CCl**

bond    length (Å)
C1-S2   1.791
S2=O3   1.497
S2-C4   1.820
C4-C5   1.494
C5-O6   1.354
C5=C7   1.339
C7-C8   1.481
C8-Cl9  1.808
C1-H10  1.088
C1-H11  1.087
C1-H12  1.089
C4-H13  1.089
C4-H14  1.091
O6-H15  0.978
C7-H16  1.080
C8-H17  1.083
C8-H18  1.085

angle      value (degrees)
C1-S2-O3   106.7
C1-S2-C4   98.1
O3-S2-C4   104.4
S2-C4-C5   111.8
C4-C5-O6   116.2
C4-C5-C7   122.5
O6-C5-C7   121.4
C5-C7-C8   122.5
C7-C8-Cl9  110.2

**C[S@@](=O)C/C(O)=C\CCl**

bond    length (Å)
C1-S2   1.792
S2=O3   1.495
S2-C4   1.818
C4-C5   1.496
C5-O6   1.353
C5=C7   1.341
C7-C8   1.481
C8-Cl9  1.811
C1-H10  1.087
C1-H11  1.089
C1-H12  1.088
C4-H13  1.091
C4-H14  1.088
O6-H15  0.977
C7-H16  1.082
C8-H17  1.084
C8-H18  1.085

angle      value (degrees)
C1-S2-O3   106.6
C1-S2-C4   97.7
O3-S2-C4   105.0
S2-C4-C5   112.8
C4-C5-O6   115.6
C4-C5-C7   124.6
O6-C5-C7   119.8
C5-C7-C8   124.7
C7-C8-Cl9  112.7